**Geometry (calculated, isolated molecules, Å, at the energy minimum)**

27
C7H14FN5
C -0.518 0.542 0.549
H 2.115 0.670 1.456
H -0.556 -1.458 0.846
H -0.037 2.616 0.556
H 0.562 -3.793 -2.518
C 1.722 1.376 0.726
H -1.091 -0.603 2.127
N -0.382 -0.630 1.404
H 1.821 1.392 -1.461
H 2.264 -0.158 -0.736
C -0.194 -0.730 -1.482
C -0.614 -1.635 -2.174
N -0.423 -3.952 -2.699
N -1.909 0.885 0.377
H -0.988 2.126 2.793
N 0.194 0.293 -0.714
H -2.394 0.102 -0.049
N -1.068 -2.691 -2.877
H 2.368 2.250 0.709
F 0.763 3.102 2.958
C 0.066 1.961 2.572
C 0.285 1.724 1.101
H -1.995 1.668 -0.260
H -1.221 -2.521 -3.856
C 1.603 0.704 -0.644
H -0.816 -4.368 -1.865
H 0.445 1.128 3.162
SMILES: NNC#CN1CC[C@H](CF)C1(N)N

20
C9H6ClN3S
C -0.068 2.617 -0.820
C 0.758 -2.478 0.893
H 1.560 -4.395 1.682
H -2.236 3.781 -0.817
N -1.656 4.223 -1.522
C -0.767 -0.784 -0.047
S -0.788 -4.434 1.001
C 1.550 -0.253 0.486
C -0.539 -2.115 0.405
C 1.806 -1.514 0.926
N -0.297 3.851 -1.305
H 0.205 4.592 -0.847
H 2.785 -1.785 1.293
N -1.465 -3.079 0.409
Cl -2.324 -0.358 -0.628
H -1.925 3.837 -2.417
C 0.752 -3.810 1.275
C 0.066 1.471 -0.452
H 2.325 0.499 0.494
C 0.256 0.136 -0.010
SMILES: NNC#Cc1ccc2csnc2c1Cl

36
C14H13N7O2
N 1.155 0.223 -3.463
C 2.020 -2.285 -0.036
N 1.123 -1.008 -1.512
C -1.274 0.256 1.777
H 2.277 -3.061 0.660
H 2.665 3.089 4.006
C 1.014 1.309 1.644
O -2.290 -0.019 2.355
N 2.815 -1.193 -0.214
H -3.165 -2.164 -2.776
C 0.698 2.262 4.245
C 0.937 -2.182 -0.864
N 2.277 -0.423 -1.107
H 0.577 2.633 5.252
H 1.139 0.938 0.639
C -0.993 -0.458 -2.573
C 2.030 2.041 2.245
H 2.059 0.485 -3.100
N 0.606 1.205 -4.300
C 1.873 2.519 3.542
C -3.039 -1.648 0.242
H 0.137 0.749 -5.070
C -1.932 -0.883 -0.182
H -0.083 1.752 -3.789
H 2.943 2.232 1.700
O -1.004 -0.136 0.502
C 0.352 -0.392 -2.524
N -3.628 -2.224 -0.802
C -1.861 -1.027 -1.556
H 0.086 -2.812 -1.041
C -0.316 1.525 3.652
H -3.428 -1.780 1.232
H -1.234 1.307 4.179
C -0.159 1.048 2.350
H -1.470 -0.038 -3.448
N -2.907 -1.838 -1.863
SMILES: NN/C(=C/c1[nH]ncc1OC(=O)c1ccccc1)n1ccnn1